# Computed reaction thermochemistry (gas phase, 298.15 K, ±0.019 to 0.05 eV)

| reaction | type | ΔH (eV) |
| --- | --- | --- |
| FC(F)(F)c1cnc(C(F)(F)F)nc1 + methane, C -> Cc1cnc(C(F)(F)F)nc1 + fluoroform, FC(F)F | exchange of groups with methane | 0.021 |
| FC(F)(F)c1cnc(C(F)(F)F)nc1 + chlorine, ClCl -> FC(F)(F)c1ncc(C(F)(F)F)c(Cl)n1 + hydrogen chloride, Cl | chlorination of the aromatic ring | -1.191 |
| FC(F)(F)c1cnc(C(F)(F)F)nc1 + methane, C -> Cc1ncc(C(F)(F)F)cn1 + fluoroform, FC(F)F | exchange of groups with methane | -0.138 |
| FC(F)(F)c1cnc(C(F)(F)F)nc1 + nitric acid, O[N+](=O)[O-] -> O=[N+]([O-])c1nc(C(F)(F)F)ncc1C(F)(F)F + water, O | nitration of the aromatic ring with nitric acid | -0.809 |
| CSCCC(C)F + hydrogen peroxide, OO -> CC(F)CCS(C)=O + water, O | oxidation of the sulfur atom with hydrogen peroxide | -2.300 |
| CSCCC(C)F + chlorine, ClCl -> CSC(Cl)CC(C)F + hydrogen chloride, Cl | chlorination of a saturated carbon | -1.317 |
| CSCCC(C)F + chlorine, ClCl -> CC(F)CCSCCl + hydrogen chloride, Cl | chlorination of a saturated carbon | -1.197 |
| CSCCC(C)F + methane, C -> CC(C)F + CCSC | exchange of groups with methane | 0.121 |
| C=CC(O)C=C + bromine, BrBr -> C=CC(O)C(Br)CBr | addition of bromine to the C=C bond | -1.254 |
| C=CC(O)C=C + hydrogen bromide, Br -> C=CC(O)C(C)Br | addition of hydrogen bromide to the C=C bond | -0.900 |
| C=CC(O)C=C + methane, C -> ethylene, C=C + C=CC(C)O | exchange of groups with methane | 0.149 |
| C=CC(O)C=C + hydrogen, [H][H] -> C=CC(O)CC | hydrogenation of the C=C bond | -1.373 |
| NC(=O)c1cc(O)cc(Cl)n1 + chlorine, ClCl -> NC(=O)c1cc(O)c(Cl)c(Cl)n1 + hydrogen chloride, Cl | chlorination of the aromatic ring | -1.175 |
| NC(=O)c1cc(O)cc(Cl)n1 + water, O -> ammonia, N + O=C(O)c1cc(O)cc(Cl)n1 | hydrolysis of the C(=O)-N bond | 0.188 |
| NC(=O)c1cc(O)cc(Cl)n1 + chlorine, ClCl -> NC(=O)c1nc(Cl)cc(O)c1Cl + hydrogen chloride, Cl | chlorination of the aromatic ring | -1.047 |
| 2-dimethylphosphinofuran, CP(C)c1ccco1 + nitric acid, O[N+](=O)[O-] -> CP(C)c1ccc([N+](=O)[O-])o1 + water, O | nitration of the aromatic ring with nitric acid | -1.120 |
| 2-dimethylphosphinofuran, CP(C)c1ccco1 + chlorine, ClCl -> CP(CCl)c1ccco1 + hydrogen chloride, Cl | chlorination of a saturated carbon | -1.125 |
| 2-dimethylphosphinofuran, CP(C)c1ccco1 + chlorine, ClCl -> CP(C)c1occc1Cl + hydrogen chloride, Cl | chlorination of the aromatic ring | -1.086 |
| 2-dimethylphosphinofuran, CP(C)c1ccco1 + chlorine, ClCl -> CP(C)c1cc(Cl)co1 + hydrogen chloride, Cl | chlorination of the aromatic ring | -1.128 |
| C=CC1CCC(S)CC1 + water, O -> CC(O)C1CCC(S)CC1 | addition of water to the C=C bond | -0.492 |
| C=CC1CCC(S)CC1 + bromine, BrBr -> SC1CCC(C(Br)CBr)CC1 | addition of bromine to the C=C bond | -1.291 |
| C=CC1CCC(S)CC1 + water, O -> OCCC1CCC(S)CC1 | addition of water to the C=C bond | -0.351 |
| C=CC1CCC(S)CC1 + 1,3-butadiene, C=CC=C -> SC1CCC(C2CC=CCC2)CC1 | Diels-Alder reaction with 1,3-butadiene | -1.652 |
| OCCCOCCl + chlorine, ClCl -> OCCC(Cl)OCCl + hydrogen chloride, Cl | chlorination of a saturated carbon | -1.424 |
| OCCCOCCl + methane, C -> ethanol, CCO + CCOCCl | exchange of groups with methane | 0.144 |
| OCCCOCCl -> C=CCOCCl + water, O | loss of water | 0.444 |
| OCCCOCCl -> O=CCCOCCl + hydrogen, [H][H] | loss of hydrogen from the alcohol | 0.778 |
| FC(F)(F)CNc1cccc(-c2ccccc2)c1 + methane, C -> CCNc1cccc(-c2ccccc2)c1 + fluoroform, FC(F)F | exchange of groups with methane | 0.296 |
| FC(F)(F)CNc1cccc(-c2ccccc2)c1 + chlorine, ClCl -> FC(F)(F)CNc1ccc(Cl)c(-c2ccccc2)c1 + hydrogen chloride, Cl | chlorination of the aromatic ring | -1.186 |
| FC(F)(F)CNc1cccc(-c2ccccc2)c1 + nitric acid, O[N+](=O)[O-] -> O=[N+]([O-])c1cccc(-c2cccc(NCC(F)(F)F)c2)c1 + water, O | nitration of the aromatic ring with nitric acid | -1.332 |
| FC(F)(F)CNc1cccc(-c2ccccc2)c1 + chlorine, ClCl -> FC(F)(F)CNc1cc(-c2ccccc2)ccc1Cl + hydrogen chloride, Cl | chlorination of the aromatic ring | -1.325 |
| CC(=O)Nc1ccnc(C=O)n1 + methanol, CO -> COC(O)c1nccc(NC(C)=O)n1 | addition of methanol to the carbonyl group | -0.619 |
| CC(=O)Nc1ccnc(C=O)n1 + methane, C -> ethane, CC + O=CNc1ccnc(C=O)n1 | exchange of groups with methane | 0.410 |
| CC(=O)Nc1ccnc(C=O)n1 + chlorine, ClCl -> CC(=O)Nc1cc(Cl)nc(C=O)n1 + hydrogen chloride, Cl | chlorination of the aromatic ring | -1.298 |
| CC(=O)Nc1ccnc(C=O)n1 + water, O -> acetic acid, CC(=O)O + Nc1ccnc(C=O)n1 | hydrolysis of the C(=O)-N bond | -0.001 |
| NC1CCN(C=O)CC1 + chlorine, ClCl -> NC1(Cl)CCN(C=O)CC1 + hydrogen chloride, Cl | chlorination of a saturated carbon | -1.622 |
| NC1CCN(C=O)CC1 + hydrogen peroxide, OO -> NC1CCN(C(=O)O)CC1 + water, O | oxidation of the C(=O)-H group with hydrogen peroxide | -3.553 |
| NC1CCN(C=O)CC1 + chlorine, ClCl -> NC1CCN(C=O)C(Cl)C1 + hydrogen chloride, Cl | chlorination of a saturated carbon | -1.401 |
| C=COCC=CN(C)C + hydrogen, [H][H] -> CCOCC=CN(C)C | hydrogenation of the C=C bond | -1.151 |
| C=COCC=CN(C)C + chlorine, ClCl -> C=COCC=CN(C)CCl + hydrogen chloride, Cl | chlorination of a saturated carbon | -1.398 |
| C=COCC=CN(C)C + hydrogen, [H][H] -> C=COCCCN(C)C | hydrogenation of the C=C bond | -1.056 |
| C=COCC=CN(C)C + chlorine, ClCl -> C=COC(Cl)C=CN(C)C + hydrogen chloride, Cl | chlorination of a saturated carbon | -1.383 |
| CC(=O)c1nnon1 + methane, C -> acetaldehyde, CC=O + Cc1nnon1 | exchange of groups with methane | 0.069 |
| CC(=O)c1nnon1 + hydroxylamine, NO -> CC(=NO)c1nnon1 + water, O | oxime formation | -0.597 |
| CC(=O)c1nnon1 + hydrogen, [H][H] -> CC(O)c1nnon1 | hydrogenation of the C=O bond | -0.775 |
| CC(=O)c1nnon1 + water, O -> CC(O)(O)c1nnon1 | hydration of the carbonyl group | -0.265 |